Computed reaction thermochemistry (isolated molecules, 298.15 K, from a machine-learned potential, ±0.7 kcal/mol)

reaction: heat of reaction (kcal/mol)
COc1cccc(SC)n1 + ClCl -> COc1nc(SC)ccc1Cl + Cl: -26.8
CC(=O)OCO[SiH2]S(C)=O + ClCl -> CC(=O)OCO[SiH2]S(=O)CCl + Cl: -24.8
COCC(C)OC(=O)COC(F)(F)F + C -> CC + COCCOC(=O)COC(F)(F)F: 6.6